A relaxed molecule, calculated positions (Å). Atoms in the order of the SMILES, hydrogens last

23
C10H10F2O
F -2.365 -0.778 -2.534
C -1.189 -0.958 -1.870
F -0.216 -1.030 -2.811
C -0.936 0.220 -0.950
C 0.390 0.088 -0.246
C 0.686 -1.017 0.554
C 1.912 -1.107 1.203
C 2.857 -0.097 1.062
C 2.571 1.007 0.267
C 1.345 1.095 -0.382
C -2.125 0.392 -0.026
C -1.987 0.813 1.364
O -2.259 -0.555 1.036
H -1.240 -1.916 -1.354
H -0.905 1.099 -1.599
H -0.048 -1.798 0.689
H 2.129 -1.968 1.819
H 3.810 -0.170 1.566
H 3.299 1.795 0.147
H 1.126 1.951 -1.006
H -3.057 0.607 -0.535
H -0.997 0.992 1.764
H -2.805 1.334 1.842

Bonds of each atom but hydrogen, with their lengths:
F1: C2 1.362
C2: F1 1.362, F3 1.356, C4 1.516, H14 1.089
F3: C2 1.356
C4: C2 1.516, C5 1.507, C11 1.516, H15 1.093
C5: C4 1.507, C6 1.396, C10 1.394
C6: C5 1.396, C7 1.390, H16 1.080
C7: C6 1.390, C8 1.390, H17 1.081
C8: C7 1.390, C9 1.390, H18 1.081
C9: C8 1.390, C10 1.390, H19 1.080
C10: C5 1.394, C9 1.390, H20 1.082
C11: C4 1.516, C12 1.459, O13 1.429, H21 1.083
C12: C11 1.459, O13 1.433, H22 1.083, H23 1.081
O13: C11 1.429, C12 1.433

Aromatic bonds: C5:C6, C5:C10, C6:C7, C7:C8, C8:C9, C9:C10

SMILES: FC(F)[C@H](c1ccccc1)[C@@H]1CO1